Computed conformers (gas phase, atoms numbered as in the SMILES, hydrogens last, from a machine-learned potential, ±0.4 kJ/mol)

C/N=C(\CSC)c1ccc(C)cc1

| conformer | shape | energy above the lowest (kJ/mol) |
| --- | --- | --- |
| 1 | N2-C3-C4-S5 -89°; C3-C4-S5-C6 176°; N2-C3-C7-C8 162° | 0.0 |
| 2 | N2-C3-C4-S5 -90°; C3-C4-S5-C6 177°; N2-C3-C7-C8 -16° | 0.1 |
| 3 | N2-C3-C4-S5 -110°; C3-C4-S5-C6 59°; N2-C3-C7-C8 10° | 0.2 |
| 4 | N2-C3-C4-S5 -75°; C3-C4-S5-C6 -63°; N2-C3-C7-C8 -156° | 1.7 |
| 5 | N2-C3-C4-S5 71°; C3-C4-S5-C6 53°; N2-C3-C7-C8 -166° | 2.2 |

C/N=C(/CSC)c1ccc([N+](=O)[O-])cc1

| conformer | shape | energy above the lowest (kJ/mol) |
| --- | --- | --- |
| 1 | N2-C3-C4-S5 -106°; C3-C4-S5-C6 70°; N2-C3-C7-C8 -116°; C9-C10-N11-O12 -180° | 0.0 |
| 2 | N2-C3-C4-S5 -103°; C3-C4-S5-C6 71°; N2-C3-C7-C8 -106°; C9-C10-N11-O12 1° | 0.0 |
| 3 | N2-C3-C4-S5 -114°; C3-C4-S5-C6 -92°; N2-C3-C7-C8 -109°; C9-C10-N11-O12 -180° | 4.4 |
| 4 | N2-C3-C4-S5 -113°; C3-C4-S5-C6 -173°; N2-C3-C7-C8 -115°; C9-C10-N11-O12 -178° | 9.4 |

C/N=C(/C[N+](=O)[O-])C(=O)O

| conformer | shape | energy above the lowest (kJ/mol) |
| --- | --- | --- |
| 1 | N2-C3-C4-N5 -122°; C3-C4-N5-O6 8°; N2-C3-C8-O9 24°; C3-C8-O10-H16 -178° | 0.0 |
| 2 | N2-C3-C4-N5 90°; C3-C4-N5-O6 -134°; N2-C3-C8-O9 49°; C3-C8-O10-H16 5°; hydrogen bond O10-H···O7 1.80 Å | 7.8 |

C/N=C(\C[N+](=O)[O-])C1CC1

| conformer | shape | energy above the lowest (kJ/mol) |
| --- | --- | --- |
| 1 | N2-C3-C4-N5 -101°; C3-C4-N5-O6 -93°; N2-C3-C8-C9 -41° | 0.0 |
| 2 | N2-C3-C4-N5 121°; C3-C4-N5-O6 105°; N2-C3-C8-C9 -55° | 0.2 |

C/N=C(/C[N+](=O)[O-])[S@](C)=O

| conformer | shape | energy above the lowest (kJ/mol) |
| --- | --- | --- |
| 1 | N2-C3-C4-N5 111°; C3-C4-N5-O6 -14°; N2-C3-S8-C9 -79° | 0.0 |
| 2 | N2-C3-C4-N5 74°; C3-C4-N5-O6 -143°; N2-C3-S8-C9 -86° | 0.5 |
| 3 | N2-C3-C4-N5 -104°; C3-C4-N5-O6 6°; N2-C3-S8-C9 -77° | 4.1 |
| 4 | N2-C3-C4-N5 -118°; C3-C4-N5-O6 -20°; N2-C3-S8-C9 71° | 12.8 |

C/N=C(\C[N+](=O)[O-])[S@](C)=O

| conformer | shape | energy above the lowest (kJ/mol) |
| --- | --- | --- |
| 1 | N2-C3-C4-N5 64°; C3-C4-N5-O6 -142°; N2-C3-S8-C9 -79° | 0.0 |
| 2 | N2-C3-C4-N5 -64°; C3-C4-N5-O6 -37°; N2-C3-S8-C9 -61° | 6.2 |